Calculated positions (Å), displacements from the relaxed shape (Å), forces (meV/Å, ±9) and work on the way back, half of force times distance (meV), a distorted molecule. Atoms in the order of the SMILES, hydrogens last

C#CC[C@H](Br)Cc1ccccc1

atom  x (Å)   y (Å)   z (Å)   dx (Å)  dy (Å)  dz (Å)  Fx (meV/Å)  Fy (meV/Å)  Fz (meV/Å)  work (meV)
C1    -3.231  -1.487  0.873   -0.057  0.017   -0.074  7261        -1034       492         234
C2    -1.975  -1.677  0.976   0.008   0.011   0.020   -6621       366         -484        29
C3    -0.569  -1.949  1.009   -0.031  -0.055  0.043   709         1353        -2021       92
C4    0.166   -0.866  1.753   -0.056  -0.005  -0.039  3775        -985        260         108
Br5   -0.179  -1.022  3.632   0.031   0.062   -0.055  -144        -116        741         26
C6    -0.038  0.558   1.345   0.008   -0.025  -0.041  1850        778         1010        23
C7    0.426   0.799   -0.043  0.031   -0.032  -0.010  -3037       -306        -318        41
C8    -0.528  0.834   -1.048  0.002   -0.023  0.029   2584        351         -2182       33
C9    -0.054  1.019   -2.435  0.056   -0.029  -0.045  -4675       -802        3044        188
C10   1.212   1.157   -2.683  -0.029  -0.054  -0.009  4822        998         379         99
C11   2.171   1.194   -1.569  0.000   0.008   0.071   203         74          -5307       188
C12   1.745   0.944   -0.353  -0.004  -0.053  -0.023  1788        354         2756        45
H13   -4.241  -1.406  1.019   -0.016  -0.048  0.073   -1766       264         62          -10
H14   -0.184  -1.865  -0.051  -0.021  -0.028  0.008   -352        -287        855         -11
H15   -0.312  -2.919  1.372   0.001   -0.028  0.029   -17         -588        365         -14
H16   1.313   -1.114  1.633   0.028   -0.034  -0.101  -2112       426         368         55
H17   -1.048  0.759   1.496   0.062   -0.030  -0.002  -1893       623         -132        68
H18   0.507   1.251   2.057   0.013   0.011   -0.012  -402        -957        -667        4
H19   -1.546  0.704   -0.838  0.035   -0.018  0.019   -1226       -102        229         18
H20   -0.798  1.042   -3.203  0.040   -0.027  -0.015  -234        -25         -375        2
H21   1.549   1.344   -3.699  -0.018  -0.017  -0.005  153         -109        194         1
H22   3.217   1.362   -1.858  -0.005  0.044   -0.004  -469        -90         535         2
H23   2.489   0.988   0.437   0.014   0.000   -0.037  -198        -188        193         5

Sum of the work: 1225 meV. Energy above the relaxed shape: 1240 meV